Bond dissociation enthalpies (calculated, gas phase, 298.15 K, ±2 kJ/mol):

COc1ncccc1Cl

| bond | radicals formed | bond dissociation enthalpy (kJ/mol) |
| --- | --- | --- |
| C-H | COc1nc[c]cc1Cl + [H] (hydrogen atom) | 479 |
| C-H | COc1ncc[c]c1Cl + [H] (hydrogen atom) | 477 |
| C-H | COc1n[c]ccc1Cl + [H] (hydrogen atom) | 455 |
| C-O | C[O] (methoxy radical) + Clc1[c]nccc1 | 436 |
| C-H | [CH2]Oc1ncccc1Cl + [H] (hydrogen atom) | 414 |
| C-Cl | COc1[c]cccn1 + [Cl] (chlorine atom) | 404 |
| C-O | [CH3] (methyl radical) + [O]c1ncccc1Cl | 302 |

COc1ncccc1O

| bond | radicals formed | bond dissociation enthalpy (kJ/mol) |
| --- | --- | --- |
| C-H | COc1ncc[c]c1O + [H] (hydrogen atom) | 480 |
| C-H | COc1nc[c]cc1O + [H] (hydrogen atom) | 478 |
| C-O | COc1[c]cccn1 + [OH] (hydroxyl radical) | 477 |
| C-H | COc1n[c]ccc1O + [H] (hydrogen atom) | 459 |
| C-O | C[O] (methoxy radical) + Oc1[c]nccc1 | 438 |
| C-H | [CH2]Oc1ncccc1O + [H] (hydrogen atom) | 413 |
| O-H | COc1ncccc1[O] + [H] (hydrogen atom) | 367 |
| C-O | [CH3] (methyl radical) + [O]c1ncccc1O | 269 |

COc1ncccc1S

| bond | radicals formed | bond dissociation enthalpy (kJ/mol) |
| --- | --- | --- |
| C-H | COc1nc[c]cc1S + [H] (hydrogen atom) | 479 |
| C-H | COc1ncc[c]c1S + [H] (hydrogen atom) | 473 |
| C-H | COc1n[c]ccc1S + [H] (hydrogen atom) | 455 |
| C-O | C[O] (methoxy radical) + Sc1[c]nccc1 | 440 |
| C-H | [CH2]Oc1ncccc1S + [H] (hydrogen atom) | 414 |
| C-S | COc1[c]cccn1 + [SH] (sulfanyl radical) | 377 |
| S-H | COc1ncccc1[S] + [H] (hydrogen atom) | 342 |
| C-O | [CH3] (methyl radical) + [O]c1ncccc1S | 279 |

COc1ncccc1SC

| bond | radicals formed | bond dissociation enthalpy (kJ/mol) |
| --- | --- | --- |
| C-H | COc1nc[c]cc1SC + [H] (hydrogen atom) | 478 |
| C-H | COc1ncc[c]c1SC + [H] (hydrogen atom) | 473 |
| C-H | COc1n[c]ccc1SC + [H] (hydrogen atom) | 453 |
| C-O | C[O] (methoxy radical) + CSc1[c]nccc1 | 430 |
| C-H | [CH2]Oc1ncccc1SC + [H] (hydrogen atom) | 413 |
| C-H | [CH2]Sc1cccnc1OC + [H] (hydrogen atom) | 399 |
| C-S | COc1[c]cccn1 + C[S] | 365 |
| C-O | [CH3] (methyl radical) + CSc1cccnc1[O] | 283 |
| C-S | COc1ncccc1[S] + [CH3] (methyl radical) | 281 |